## Computed conformers (isolated molecules, atoms numbered as in the SMILES, hydrogens last, from a machine-learned potential, ±0.1 kcal/mol)

### N#C[C@@H]1C[C@@H](OC(F)(F)F)CCN1

conformer  shape                                                                      energy above the lowest (kcal/mol)
1          C4-C5-O6-C7 -103°; C5-O6-C7-F8 -63°; C2 on C3 equatorial; O6 on C5 axial   0.00
2          C4-C5-O6-C7 -137°; C5-O6-C7-F8 62°; C2 on C3 equatorial; O6 on C5 axial    0.02
3          C4-C5-O6-C7 -103°; C5-O6-C7-F8 -62°; C2 on C3 equatorial; O6 on C5 axial   1.04
4          C4-C5-O6-C7 -137°; C5-O6-C7-F8 -178°; C2 on C3 equatorial; O6 on C5 axial  1.06
5          C4-C5-O6-C7 -68°; C5-O6-C7-F8 -41°; C2 on C3 equatorial; O6 on C5 axial    1.73

### N#C[C@@H]1C[C@H](OC(F)(F)F)CCN1

conformer  shape                                                                         energy above the lowest (kcal/mol)
1          C4-C5-O6-C7 106°; C5-O6-C7-F8 -57°; C2 on C3 equatorial; O6 on C5 equatorial  0.00
2          C4-C5-O6-C7 133°; C5-O6-C7-F8 -63°; C2 on C3 equatorial; O6 on C5 equatorial  0.02
3          C4-C5-O6-C7 134°; C5-O6-C7-F8 57°; C2 on C3 equatorial; O6 on C5 equatorial   0.70
4          C4-C5-O6-C7 67°; C5-O6-C7-F8 163°; C2 on C3 equatorial; O6 on C5 equatorial   1.48

### N#C[C@@H]1C[C@@H](OCc2c[nH]c(COc3ccccc3)c2)S1

conformer  shape                                                                                             energy above the lowest (kcal/mol)
1          C4-C5-O6-C7 175°; C5-O6-C7-C8 179°; O6-C7-C8-C9 110°; N10-C11-C12-O13 -33°; C11-C12-O13-C14 -74°  0.00
2          C4-C5-O6-C7 172°; C5-O6-C7-C8 56°; O6-C7-C8-C9 86°; N10-C11-C12-O13 37°; C11-C12-O13-C14 -177°    0.03
3          C4-C5-O6-C7 174°; C5-O6-C7-C8 178°; O6-C7-C8-C9 105°; N10-C11-C12-O13 35°; C11-C12-O13-C14 73°    0.06
4          C4-C5-O6-C7 178°; C5-O6-C7-C8 177°; O6-C7-C8-C9 112°; N10-C11-C12-O13 35°; C11-C12-O13-C14 73°    0.57
5          C4-C5-O6-C7 -96°; C5-O6-C7-C8 61°; O6-C7-C8-C9 -110°; N10-C11-C12-O13 -44°; C11-C12-O13-C14 179°  1.75

### N#C[C@@H]1C[C@@H](Oc2cn[nH]c2)[C@@H]2CCC[C@H]2S1

conformer  shape                                                                                                                  energy above the lowest (kcal/mol)
1          C4-C5-O6-C7 -74°; C5-O6-C7-C8 -16°; C2 on C3 axial; O6 on C5 equatorial; C13 on C12 equatorial; C15 on C16 equatorial  0.00
2          C4-C5-O6-C7 -156°; C5-O6-C7-C8 39°; C2 on C3 axial; O6 on C5 equatorial; C13 on C12 equatorial; C15 on C16 equatorial  1.07
3          C4-C5-O6-C7 58°; C5-O6-C7-C8 78°; C2 on C3 axial; O6 on C5 equatorial; C13 on C12 equatorial; C15 on C16 equatorial    1.99
4          C4-C5-O6-C7 69°; C5-O6-C7-C8 176°; C2 on C3 axial; O6 on C5 equatorial; C13 on C12 equatorial; C15 on C16 equatorial   3.13
5          C4-C5-O6-C7 -76°; C5-O6-C7-C8 179°                                                                                     5.17

### N#C[C@@H]1C[C@@H](Oc2cn[nH]c2)[C@H]2CCC[C@@H]2S1

conformer  shape                                                                                                                   energy above the lowest (kcal/mol)
1          C4-C5-O6-C7 -77°; C5-O6-C7-C8 177°; C2 on C3 equatorial; O6 on C5 axial; C13 on C12 equatorial; C15 on C16 equatorial   0.00
2          C4-C5-O6-C7 -133°; C5-O6-C7-C8 -18°; C2 on C3 equatorial; O6 on C5 axial; C13 on C12 equatorial; C15 on C16 equatorial  0.99
3          C4-C5-O6-C7 -135°; C5-O6-C7-C8 169°; C2 on C3 equatorial; O6 on C5 axial; C13 on C12 equatorial; C15 on C16 equatorial  1.08
4          C4-C5-O6-C7 -146°; C5-O6-C7-C8 179°                                                                                     4.38

### N#C[C@@H]1C[C@@H](Oc2cn[nH]c2)[C@H]2CCC[C@H]2S1

conformer  shape                                                                                                               energy above the lowest (kcal/mol)
1          C4-C5-O6-C7 -78°; C5-O6-C7-C8 174°; C2 on C3 axial; O6 on C5 equatorial; C13 on C12 axial; C15 on C16 equatorial    0.00
2          C4-C5-O6-C7 -163°; C5-O6-C7-C8 -168°; C2 on C3 axial; O6 on C5 equatorial; C13 on C12 axial; C15 on C16 equatorial  0.44
3          C4-C5-O6-C7 -168°; C5-O6-C7-C8 29°; C2 on C3 axial; O6 on C5 equatorial; C13 on C12 axial; C15 on C16 equatorial    0.59
4          C4-C5-O6-C7 -79°; C5-O6-C7-C8 -180°; C2 on C3 equatorial; O6 on C5 axial; C13 on C12 equatorial; C15 on C16 axial   2.47
5          C4-C5-O6-C7 -77°; C5-O6-C7-C8 -6°; C2 on C3 equatorial; O6 on C5 axial; C13 on C12 equatorial; C15 on C16 axial     2.63